Tautomeric equilibria, computed (isolated molecules, 298.15 K, ±0.5 kcal/mol)

tautomer A,tautomer B,ΔH (A to B) (kcal/mol),ΔG (A to B) (kcal/mol),B at equilibrium (%)
CC(=O)C(O)C(=O)OCN,C=C(O)C(O)C(=O)OCN,10.2,10.9,<1
CC(=O)C(O)C(=O)OCN,CC(O)C(=O)C(=O)OCN,5.3,5.5,<1
CC(=O)C(O)C(=O)OCN,CC(=O)C(O)=C(O)OCN,13.8,14.6,<1
CC(=O)C(O)C(=O)OCN,C=C(O)C(O)=C(O)OCN,31.7,32.4,<1